Deprotonation enthalpies (calculated, gas phase, 298.15 K, ±0.7 kcal/mol)

CC(=O)Nc1ccc(Oc2nc[nH]n2)nc1C(=O)Oc1nnns1

{"ion_formed": "CC(=O)Nc1ccc(Oc2nc[n-]n2)nc1C(=O)Oc1nnns1", "atom": "N", "deprotonation_enthalpy_kcal_per_mol": 331.1}
{"ion_formed": "CC(=O)[N-]c1ccc(Oc2nc[nH]n2)nc1C(=O)Oc1nnns1", "atom": "N", "deprotonation_enthalpy_kcal_per_mol": 334.1}
{"ion_formed": "[CH2-]C(=O)Nc1ccc(Oc2nc[nH]n2)nc1C(=O)Oc1nnns1", "atom": "C", "deprotonation_enthalpy_kcal_per_mol": 348.4}

O=Cc1ccc(OS(=O)(=O)O)o1

{"ion_formed": "O=Cc1ccc(OS(=O)(=O)[O-])o1", "atom": "O", "deprotonation_enthalpy_kcal_per_mol": 292.8}